**Conformers (calculated, gas phase, atoms numbered as in the SMILES, hydrogens last, ±0.1 kcal/mol)**

CC(=O)[C@H]1C[N@]1CO

{"conformer": "1", "shape": "C1-C2-C4-C5 -51°; C5-N6-C7-O8 87°; N6-C7-O8-H17 55°", "delta_e_kcal_per_mol": 0.00}
{"conformer": "2", "shape": "C1-C2-C4-C5 -34°; C5-N6-C7-O8 88°; N6-C7-O8-H17 56°", "delta_e_kcal_per_mol": 0.08}
{"conformer": "3", "shape": "C1-C2-C4-C5 -52°; C5-N6-C7-O8 -34°; N6-C7-O8-H17 152°", "delta_e_kcal_per_mol": 1.32}
{"conformer": "4", "shape": "C1-C2-C4-C5 -125°; C5-N6-C7-O8 -152°; N6-C7-O8-H17 -58°", "delta_e_kcal_per_mol": 2.57}
{"conformer": "5", "shape": "C1-C2-C4-C5 -55°; C5-N6-C7-O8 -152°; N6-C7-O8-H17 175°", "delta_e_kcal_per_mol": 2.91}

CC(=O)[C@H]1C[N@@]1CO

{"conformer": "1", "shape": "C1-C2-C4-C5 123°; C5-N6-C7-O8 12°; N6-C7-O8-H17 73°; hydrogen bond O8-H···O3 1.84 Å", "delta_e_kcal_per_mol": 0.00}
{"conformer": "2", "shape": "C1-C2-C4-C5 172°; C5-N6-C7-O8 149°; N6-C7-O8-H17 55°", "delta_e_kcal_per_mol": 1.58}
{"conformer": "3", "shape": "C1-C2-C4-C5 156°; C5-N6-C7-O8 -95°; N6-C7-O8-H17 -50°", "delta_e_kcal_per_mol": 2.72}
{"conformer": "4", "shape": "C1-C2-C4-C5 117°; C5-N6-C7-O8 139°; N6-C7-O8-H17 -85°; hydrogen bond O8-H···O3 2.08 Å", "delta_e_kcal_per_mol": 2.93}